Calculated enthalpies of isomers (isolated molecules, 298.15 K)

C11H11NO4 (±0.3 kcal/mol)

{"isomer": "COC(=O)c1cccc(/C=C/C[N+](=O)[O-])c1", "relative_enthalpy_kcal_per_mol": 0.0}
{"isomer": "COC(=O)c1cccc(/C=C\\C[N+](=O)[O-])c1", "relative_enthalpy_kcal_per_mol": 1.3}

C13H18F3N3OS (±0.3 kcal/mol)

{"isomer": "C[C@@H]1CC[C@@H]2C[C@@H](C(F)(F)F)S[C@H](Oc3nc[nH]n3)C[C@H]21", "relative_enthalpy_kcal_per_mol": 0.0}
{"isomer": "C[C@@H]1CC[C@H]2C[C@@H](C(F)(F)F)S[C@H](Oc3nc[nH]n3)C[C@@H]21", "relative_enthalpy_kcal_per_mol": 3.8}
{"isomer": "C[C@@H]1CC[C@@H]2C[C@@H](C(F)(F)F)S[C@H](Oc3nc[nH]n3)C[C@@H]21", "relative_enthalpy_kcal_per_mol": 5.3}
{"isomer": "C[C@@H]1CC[C@@H]2C[C@H](C(F)(F)F)S[C@H](Oc3nc[nH]n3)C[C@@H]21", "relative_enthalpy_kcal_per_mol": 5.6}

C9H16O (±0.5 kcal/mol)

{"isomer": "C=C[C@@H](C=O)CC(C)(C)C", "relative_enthalpy_kcal_per_mol": 0.0}
{"isomer": "C=CO[C@@H](C)/C=C/C(C)C", "relative_enthalpy_kcal_per_mol": 13.4}
{"isomer": "C=C[C@@H](CO)CC1CCC1", "relative_enthalpy_kcal_per_mol": 18.6}

C10H17ClO2 (±0.6 kcal/mol)

{"isomer": "CC(C)[C@@H]1C[C@H](Cl)CC[C@H]1C(=O)O", "relative_enthalpy_kcal_per_mol": 0.0}
{"isomer": "CC(C)[C@@]1(C(=O)O)CCC[C@@H](Cl)C1", "relative_enthalpy_kcal_per_mol": 0.7}
{"isomer": "C[C@@H](CCCl)OC(=O)CC1CCC1", "relative_enthalpy_kcal_per_mol": 32.8}
{"isomer": "CCO/C=C/[C@@H]1CCC[C@@](O)(Cl)C1", "relative_enthalpy_kcal_per_mol": 35.2}

C11H11NO4 (±0.3 kcal/mol)

{"isomer": "O=[N+]([O-])c1ccc(/C=C(\\O)C[C@@H]2CO2)cc1", "relative_enthalpy_kcal_per_mol": 0.0}
{"isomer": "O=[N+]([O-])c1ccc(/C=C(/O)C[C@@H]2CO2)cc1", "relative_enthalpy_kcal_per_mol": 2.5}

C4H6O4S (±0.4 kcal/mol)

{"isomer": "O=C(O)C(CS)C(=O)O", "relative_enthalpy_kcal_per_mol": 0.0}
{"isomer": "O=C(O)COC(=O)CS", "relative_enthalpy_kcal_per_mol": 11.0}
{"isomer": "O=CCOC(=O)[C@@H](O)S", "relative_enthalpy_kcal_per_mol": 35.0}
{"isomer": "C[S@@](=O)[C@@H]1O[C@H]1C(=O)O", "relative_enthalpy_kcal_per_mol": 62.5}